# Bonds broken and formed, calculated (isolated molecules, 298.15 K, bond dissociation enthalpies in kJ/mol, ±2 kJ/mol)

CC#CCSC(=O)CN(C)C + hydrogen fluoride, F -> CN(C)CF + CC#CCSC=O; broken C-C in CC#CCSC(=O)CN(C)C 312.3, F-H in hydrogen fluoride, F 570.3; formed C-F in CN(C)CF 464.9, C-H in CC#CCSC=O 368.3; ΔH 882.6 - 833.2 = 49.4 kJ/mol